Computed bonds broken and formed (gas phase, 298.15 K, bond dissociation enthalpies in kcal/mol, ±0.5 kcal/mol):

C=CC=NCOC + hydrogen chloride (Cl) → C=CC=NCOCCl + hydrogen ([H][H]); broken C-H in C=CC=NCOC 95.9, Cl-H in hydrogen chloride (Cl) 103.0; formed C-Cl in C=CC=NCOCCl 82.6, H-H in hydrogen ([H][H]) 104.1; ΔH 198.9 - 186.7 = 12.2 kcal/mol

CC(=O)OC(C)CN + ammonia (N) → CC(=O)OC(N)CN + methane (C); broken C-C in CC(=O)OC(C)CN 91.7, N-H in ammonia (N) 107.2; formed C-N in CC(=O)OC(N)CN 93.1, C-H in methane (C) 104.7; ΔH 198.9 - 197.8 = 1.1 kcal/mol